Isomers of C17H21FN4O (computed, isolated molecules, 298.15 K, ±0.3 kcal/mol):

isomer: relative enthalpy (kcal/mol)
N#C[C@@H]1CCC[C@@H]2N[C@@H](F)CC[C@H]2[C@H]1C(=O)Nc1ccccn1: 0.0
N#C[C@@H]1CCC[C@@H]2N[C@H](F)CC[C@@H]2[C@H]1C(=O)Nc1ccccn1: 2.9
N#C[C@@H]1CCC[C@@H]2N[C@H](F)CC[C@H]2[C@@H]1C(=O)Nc1ccccn1: 3.7
N#C[C@@H]1CCC[C@@H]2N[C@@H](F)CC[C@H]2[C@@H]1C(=O)Nc1ccccn1: 4.4